**Bond lengths and angles (calculated, isolated molecules, atoms numbered as in the SMILES, hydrogens last)**

C=C[C@@H](O/C=C\Cc1ccccc1)c1ccco1

bond     length (Å)
C1=C2    1.329
C2-C3    1.500
C3-O4    1.423
O4-C5    1.368
C5=C6    1.331
C6-C7    1.498
C7-C8    1.511
C8:C9    1.392
C9:C10   1.393
C10:C11  1.389
C11:C12  1.393
C12:C13  1.388
C3-C14   1.492
C14:C15  1.358
C15:C16  1.432
C16:C17  1.355
C17:O18  1.358
C13:C8   1.396
O18:C14  1.361

angle        value (degrees)
C1-C2-C3     124.5
C2-C3-O4     108.9
C2-C3-C14    112.0
O4-C3-C14    111.3
C3-O4-C5     113.9
O4-C5-C6     122.1
C5-C6-C7     124.4
C6-C7-C8     111.7
C7-C8-C9     121.3
C7-C8-C13    120.0
C9-C8-C13    118.7
C8-C9-C10    120.8
C9-C10-C11   120.1
C10-C11-C12  119.5

C=C[C@@H](O/C=C/Cl)C1CCC1

bond     length (Å)
C1=C2    1.331
C2-C3    1.498
C3-O4    1.431
O4-C5    1.352
C5=C6    1.334
C6-Cl7   1.729
C3-C8    1.510
C8-C9    1.544
C9-C10   1.545
C10-C11  1.545
C11-C8   1.543

angle       value (degrees)
C1-C2-C3    123.8
C2-C3-O4    111.5
C2-C3-C8    111.3
O4-C3-C8    105.6
C3-O4-C5    117.8
O4-C5-C6    127.4
C5-C6-Cl7   119.6
C3-C8-C9    118.3
C3-C8-C11   117.8
C9-C8-C11   88.5
C8-C9-C10   88.2
C9-C10-C11  88.4
C10-C11-C8  88.2

C=C[C@@H](O/C=C/Cl)[C@@H]1CO1

bond    length (Å)
C1=C2   1.330
C2-C3   1.501
C3-O4   1.421
O4-C5   1.355
C5=C6   1.333
C6-Cl7  1.727
C3-C8   1.507
C8-C9   1.458
C9-O10  1.435
O10-C8  1.424

angle      value (degrees)
C1-C2-C3   124.7
C2-C3-O4   113.4
C2-C3-C8   110.2
O4-C3-C8   105.7
C3-O4-C5   117.7
O4-C5-C6   127.0
C5-C6-Cl7  119.8
C3-C8-C9   120.8
C3-C8-O10  114.3
C9-C8-O10  59.7
C8-C9-O10  59.0
C9-O10-C8  61.3

C=C[C@@H](O/C=C\Cl)[C@@H]1CO1

bond    length (Å)
C1=C2   1.331
C2-C3   1.496
C3-O4   1.435
O4-C5   1.351
C5=C6   1.331
C6-Cl7  1.718
C3-C8   1.504
C8-C9   1.459
C9-O10  1.431
O10-C8  1.424

angle      value (degrees)
C1-C2-C3   122.9
C2-C3-O4   111.1
C2-C3-C8   113.4
O4-C3-C8   104.8
C3-O4-C5   114.9
O4-C5-C6   122.5
C5-C6-Cl7  122.7
C3-C8-C9   121.7
C3-C8-O10  116.9
C9-C8-O10  59.5
C8-C9-O10  59.0
C9-O10-C8  61.5

C=C[C@@H](O/C=C\Cl)[C@H]1CO1

bond    length (Å)
C1=C2   1.330
C2-C3   1.494
C3-O4   1.429
O4-C5   1.356
C5=C6   1.331
C6-Cl7  1.720
C3-C8   1.506
C8-C9   1.458
C9-O10  1.431
O10-C8  1.431

angle      value (degrees)
C1-C2-C3   123.3
C2-C3-O4   106.5
C2-C3-C8   110.9
O4-C3-C8   110.8
C3-O4-C5   115.1
O4-C5-C6   122.1
C5-C6-Cl7  122.7
C3-C8-C9   120.1
C3-C8-O10  116.1
C9-C8-O10  59.4
C8-C9-O10  59.4
C9-O10-C8  61.2

C=C[C@@H](O/C=C/Cl)c1ccc(C#N)cc1

bond     length (Å)
C1=C2    1.330
C2-C3    1.497
C3-O4    1.425
O4-C5    1.355
C5=C6    1.334
C6-Cl7   1.726
C3-C8    1.514
C8:C9    1.393
C9:C10   1.387
C10:C11  1.396
C11-C12  1.434
C12#N13  1.158
C11:C14  1.396
C14:C15  1.387
C15:C8   1.392

angle        value (degrees)
C1-C2-C3     123.1
C2-C3-O4     106.4
C2-C3-C8     110.5
O4-C3-C8     111.9
C3-O4-C5     117.0
O4-C5-C6     127.1
C5-C6-Cl7    119.9
C3-C8-C9     119.6
C3-C8-C15    120.8
C9-C8-C15    119.6
C8-C9-C10    120.6
C9-C10-C11   119.5
C10-C11-C12  119.9
C10-C11-C14  120.2